Bond lengths and angles (computed, isolated molecules, atoms numbered as in the SMILES, hydrogens last)

**C=Cc1c[nH]c2cc(F)ccc12**

bond: length (Å)
C1=C2: 1.338
C2-C3: 1.452
C3:C4: 1.372
C4:N5: 1.373
N5:C6: 1.372
C6:C7: 1.395
C7:C8: 1.375
C8-F9: 1.346
C8:C10: 1.396
C10:C11: 1.384
C11:C12: 1.402
C12:C3: 1.446
C12:C6: 1.413

angle: value (degrees)
C1-C2-C3: 127.7
C2-C3-C4: 122.8
C2-C3-C12: 131.2
C4-C3-C12: 106.0
C3-C4-N5: 110.3
C4-N5-C6: 109.0
N5-C6-C7: 129.0
N5-C6-C12: 107.8
C7-C6-C12: 123.2
C6-C7-C8: 115.8
C7-C8-F9: 118.5
C7-C8-C10: 123.5
F9-C8-C10: 118.0
C8-C10-C11: 119.7

**CC(=O)O/C=C(/O)Cc1ccc(N)cc1**

bond: length (Å)
C1-C2: 1.498
C2=O3: 1.201
C2-O4: 1.355
O4-C5: 1.389
C5=C6: 1.332
C6-O7: 1.370
C6-C8: 1.499
C8-C9: 1.510
C9:C10: 1.392
C10:C11: 1.392
C11:C12: 1.394
C12-N13: 1.395
C12:C14: 1.399
C14:C15: 1.385
C15:C9: 1.397

angle: value (degrees)
C1-C2-O3: 125.9
C1-C2-O4: 110.1
O3-C2-O4: 124.0
C2-O4-C5: 116.8
O4-C5-C6: 118.7
C5-C6-O7: 117.9
C5-C6-C8: 125.6
O7-C6-C8: 116.5
C6-C8-C9: 111.1
C8-C9-C10: 121.6
C8-C9-C15: 120.5
C10-C9-C15: 117.9
C9-C10-C11: 121.4
C10-C11-C12: 120.4